Reaction enthalpies from bond strengths (computed, gas phase, 298.15 K, bond dissociation enthalpies in kcal/mol, from a machine-learned potential, ±0.5 kcal/mol)

CSN1CCC(S)CC1 + [H][H] (hydrogen) -> SC1CCN(S)CC1 + C (methane); broken S-C in CSN1CCC(S)CC1 58.1, H-H in [H][H] (hydrogen) 104.1; formed S-H in SC1CCN(S)CC1 70.7, C-H in C (methane) 104.7; ΔH 162.2 - 175.4 = -13.2 kcal/mol

ClC1CCN(Br)CC1 + ClCl (chlorine) -> ClC1CCN(Br)CC1Cl + Cl (hydrogen chloride); broken C-H in ClC1CCN(Br)CC1 99.6, Cl-Cl in ClCl (chlorine) 57.8; formed C-Cl in ClC1CCN(Br)CC1Cl 82.6, H-Cl in Cl (hydrogen chloride) 103.0; ΔH 157.4 - 185.6 = -28.2 kcal/mol